Bond strengths (computed, gas phase, 298.15 K, from a machine-learned potential, ±2 kJ/mol)

CSc1cc(Cl)nnc1OC(C)N:

bond	radicals formed	bond dissociation enthalpy (kJ/mol)
C-H	CSc1[c]c(Cl)nnc1OC(C)N + hydrogen atom, [H]	475.8
C-O	CSc1[c]nnc(Cl)c1 + CC(N)[O]	441.1
N-H	CSc1cc(Cl)nnc1OC(C)[NH] + hydrogen atom, [H]	441.1
C-H	[CH2]C(N)Oc1nnc(Cl)cc1SC + hydrogen atom, [H]	433.3
C-H	CSc1cc(Cl)nnc1O[C](C)N + hydrogen atom, [H]	405.8
C-H	[CH2]Sc1cc(Cl)nnc1OC(C)N + hydrogen atom, [H]	401.6
C-Cl	CSc1c[c]nnc1OC(C)N + chlorine atom, [Cl]	390.1
C-N	C[CH]Oc1nnc(Cl)cc1SC + amino radical, [NH2]	389.1
C-C	CSc1cc(Cl)nnc1O[CH]N + methyl radical, [CH3]	380.6
C-S	C[S] + CC(N)Oc1[c]cc(Cl)nn1	362.2
C-O	CSc1cc(Cl)nnc1[O] + C[CH]N	312.5
C-S	methyl radical, [CH3] + CC(N)Oc1nnc(Cl)cc1[S]	295.5

CSc1cc(F)nc(C(C)C)n1:

bond	radicals formed	bond dissociation enthalpy (kJ/mol)
C-F	CSc1c[c]nc(C(C)C)n1 + fluorine atom, [F]	528.2
C-H	CSc1[c]c(F)nc(C(C)C)n1 + hydrogen atom, [H]	489.1
C-H	[CH2]C(C)c1nc(F)cc(SC)n1 + hydrogen atom, [H]	428.6
C-C	CSc1cc(F)n[c]n1 + isopropyl radical, C[CH]C	424.8
C-H	[CH2]Sc1cc(F)nc(C(C)C)n1 + hydrogen atom, [H]	398.9
C-S	C[S] + CC(C)c1n[c]cc(F)n1	359.4
C-H	CSc1cc(F)nc([C](C)C)n1 + hydrogen atom, [H]	357.6
C-C	C[CH]c1nc(F)cc(SC)n1 + methyl radical, [CH3]	325.6
C-S	methyl radical, [CH3] + CC(C)c1nc(F)cc([S])n1	324.1

CSc1cc(N)c2[nH]ncc2c1:

bond	radicals formed	bond dissociation enthalpy (kJ/mol)
C-H	CSc1cc(N)c2[nH]n[c]c2c1 + hydrogen atom, [H]	489.9
C-H	CSc1[c]c(N)c2[nH]ncc2c1 + hydrogen atom, [H]	477.6
C-H	CSc1[c]c2cn[nH]c2c(N)c1 + hydrogen atom, [H]	476.6
C-N	CSc1c[c]c2[nH]ncc2c1 + amino radical, [NH2]	437.4
C-H	[CH2]Sc1cc(N)c2[nH]ncc2c1 + hydrogen atom, [H]	392.5
N-H	CSc1cc(N)c2c(c1)C=N[N]2 + hydrogen atom, [H]	375.5
C-S	C[S] + Nc1c[c]cc2cn[nH]c12	362.1
N-H	CSc1cc([NH])c2[nH]ncc2c1 + hydrogen atom, [H]	358.4
C-S	methyl radical, [CH3] + Nc1cc([S])cc2cn[nH]c12	272.5

CSc1cc(N)c[nH]1:

bond	radicals formed	bond dissociation enthalpy (kJ/mol)
C-H	CSc1[c]c(N)c[nH]1 + hydrogen atom, [H]	502.4
C-H	CSc1cc(N)[c][nH]1 + hydrogen atom, [H]	468.4
C-N	CSc1c[c]c[nH]1 + amino radical, [NH2]	450.6
C-H	[CH2]Sc1cc(N)c[nH]1 + hydrogen atom, [H]	397.0
C-S	C[S] + Nc1c[c][nH]c1	394.0
N-H	CSc1cc([NH])c[nH]1 + hydrogen atom, [H]	358.9
N-H	CSC1=CC(N)=C[N]1 + hydrogen atom, [H]	330.9
C-S	methyl radical, [CH3] + Nc1c[nH]c([S])c1	234.0